Reaction enthalpies from bond strengths, calculated (isolated molecules, 298.15 K, bond dissociation enthalpies in kcal/mol, ±0.5 kcal/mol)

Fc1cncnc1 + O (water) -> Oc1ncc(F)cn1 + [H][H] (hydrogen); broken C-H in Fc1cncnc1 110.3, O-H in O (water) 118.6; formed C-O in Oc1ncc(F)cn1 117.7, H-H in [H][H] (hydrogen) 104.1; ΔH 228.9 - 221.8 = 7.1 kcal/mol